# Bonds broken and formed, computed (isolated molecules, 298.15 K, bond dissociation enthalpies in kJ/mol, machine-learned potential, ±2 kJ/mol)

C=CC1CC1[SiH3] + O (water) → C=CO (vinyl alcohol) + [SiH3]C1CC1 (silylcyclopropane); broken C-C in C=CC1CC1[SiH3] 455.7, O-H in O (water) 496.4; formed C-O in C=CO (vinyl alcohol) 458.8, C-H in [SiH3]C1CC1 (silylcyclopropane) 451.2; ΔH 952.1 - 910.0 = 42.1 kJ/mol

C=CC1CC1c1ccc(C)cc1 + BrBr (bromine) → C=CBr + Cc1ccc(C2CC2Br)cc1; broken C-C in C=CC1CC1c1ccc(C)cc1 457.5, Br-Br in BrBr (bromine) 192.5; formed C-Br in C=CBr 333.9, C-Br in Cc1ccc(C2CC2Br)cc1 319.9; ΔH 650.0 - 653.8 = -3.8 kJ/mol

C=CCC1CC1S + ClCl (chlorine) → Cl (hydrogen chloride) + C=CCC1CC1(S)Cl; broken H-C in C=CCC1CC1S 419.5, Cl-Cl in ClCl (chlorine) 242.0; formed H-Cl in Cl (hydrogen chloride) 431.1, C-Cl in C=CCC1CC1(S)Cl 346.2; ΔH 661.5 - 777.3 = -115.8 kJ/mol

CC(=O)C1CC1S + Br (hydrogen bromide) → CC(=O)Br + SC1CC1 (mercaptocyclopropane); broken C-C in CC(=O)C1CC1S 396.3, Br-H in Br (hydrogen bromide) 364.7; formed C-Br in CC(=O)Br 290.0, C-H in SC1CC1 (mercaptocyclopropane) 453.6; ΔH 761.0 - 743.6 = 17.4 kJ/mol